Enthalpies of isomers, calculated (gas phase, 298.15 K, from a machine-learned potential, ±0.2 kcal/mol):

C5H9NO2S

| isomer | enthalpy above the lowest of these (kcal/mol) |
| --- | --- |
| N[C@@H]1CS[C@@H](C(=O)O)C1 | 0.0 |
| N[C@@H]1CS[C@H](C(=O)O)C1 | 0.5 |

C9H15NO

| isomer | enthalpy above the lowest of these (kcal/mol) |
| --- | --- |
| CC(C)(C)[C@@H](O)/C=C/CC#N | 0.0 |
| CC(C)(C)[C@@H](O)/C=C\CC#N | 1.9 |